## Heats of reaction, computed (gas phase, 298.15 K, from a machine-learned potential, ±0.7 kcal/mol)

reaction	type	heat of reaction (kcal/mol)
O=C1CC(Cc2ccccc2)CO1 + ClCl (chlorine) → O=C1OCC(Cc2ccccc2)C1Cl + Cl (hydrogen chloride)	chlorination of a saturated carbon	-26.0
O=C1CC(Cc2ccccc2)CO1 + ClCl (chlorine) → O=C1CC(C(Cl)c2ccccc2)CO1 + Cl (hydrogen chloride)	chlorination of a saturated carbon	-29.4
O=C1CC(Cc2ccccc2)CO1 + C (methane) → CC1COC(=O)C1 + Cc1ccccc1 (toluene)	exchange of groups with methane	3.2
O=C1CC(Cc2ccccc2)CO1 + ClCl (chlorine) → O=C1CC(Cc2ccccc2Cl)CO1 + Cl (hydrogen chloride)	chlorination of the aromatic ring	-30.1
O=C(OC[N+](=O)[O-])C(O)O + 3 [H][H] (hydrogen) → NCOC(=O)C(O)O + 2 O (water)	reduction of the nitro group with hydrogen	-113.3
O=C(OC[N+](=O)[O-])C(O)O + ClCl (chlorine) → O=C(OC(Cl)[N+](=O)[O-])C(O)O + Cl (hydrogen chloride)	chlorination of a saturated carbon	-23.1
O=C(OC[N+](=O)[O-])C(O)O + C (methane) → CC(=O)OC[N+](=O)[O-] + OCO	exchange of groups with methane	-0.1
O=C(OC[N+](=O)[O-])C(O)O + C (methane) → CC(O)O + O=COC[N+](=O)[O-]	exchange of groups with methane	2.9
CC(=O)OCC(C)C[N+](=O)[O-] + 3 [H][H] (hydrogen) → CC(=O)OCC(C)CN + 2 O (water)	reduction of the nitro group with hydrogen	-103.2
CC(=O)OCC(C)C[N+](=O)[O-] + ClCl (chlorine) → CC(COC(=O)CCl)C[N+](=O)[O-] + Cl (hydrogen chloride)	chlorination of a saturated carbon	-22.4
CC(=O)OCC(C)C[N+](=O)[O-] + C (methane) → CC(C)C[N+](=O)[O-] + COC(C)=O (methyl acetate)	exchange of groups with methane	5.2
CC(=O)OCC(C)C[N+](=O)[O-] + C (methane) → CC (ethane) + CC(=O)OCCC[N+](=O)[O-]	exchange of groups with methane	4.4
C=CC1CCCC(C(C)C)O1 + Cl (hydrogen chloride) → CC(C)C1CCCC(CCCl)O1	addition of hydrogen chloride to the C=C bond	-16.1
C=CC1CCCC(C(C)C)O1 + C=CC=C (1,3-butadiene) → CC(C)C1CCCC(C2CC=CCC2)O1	Diels-Alder reaction with 1,3-butadiene	-40.4
C=CC1CCCC(C(C)C)O1 + ClCl (chlorine) → C=CC1(Cl)CCCC(C(C)C)O1 + Cl (hydrogen chloride)	chlorination of a saturated carbon	-34.8
C=CC1CCCC(C(C)C)O1 + [H][H] (hydrogen) → CCC1CCCC(C(C)C)O1	hydrogenation of the C=C bond	-31.6
N#CCC1CCN1 + ClCl (chlorine) → N#CCC1NCC1Cl + Cl (hydrogen chloride)	chlorination of a saturated carbon	-29.9
N#CCC1CCN1 + ClCl (chlorine) → N#CCC1CC(Cl)N1 + Cl (hydrogen chloride)	chlorination of a saturated carbon	-34.1
N#CCC1CCN1 + C (methane) → CC#N (acetonitrile) + CC1CCN1	exchange of groups with methane	2.3
N#CCC1CCN1 + O (water) → NC(=O)CC1CCN1	addition of water to the C≡N bond	-19.2
COC(=O)c1ccc2c(S(C)(=O)=O)c[nH]c2c1 + O (water) → CO (methanol) + CS(=O)(=O)c1c[nH]c2cc(C(=O)O)ccc12	hydrolysis of the C(=O)-O bond	5.0
COC(=O)c1ccc2c(S(C)(=O)=O)c[nH]c2c1 + ClCl (chlorine) → COC(=O)c1cc(Cl)c2c(S(C)(=O)=O)c[nH]c2c1 + Cl (hydrogen chloride)	chlorination of the aromatic ring	-26.3
COC(=O)c1ccc2c(S(C)(=O)=O)c[nH]c2c1 + ClCl (chlorine) → CS(=O)(=O)c1c[nH]c2cc(C(=O)OCCl)ccc12 + Cl (hydrogen chloride)	chlorination of a saturated carbon	-28.1
COC(=O)c1ccc2c(S(C)(=O)=O)c[nH]c2c1 + ClCl (chlorine) → COC(=O)c1ccc2c(S(C)(=O)=O)c[nH]c2c1Cl + Cl (hydrogen chloride)	chlorination of the aromatic ring	-24.9